**Interaction energies, calculated (gas phase, molecules kept rigid in the shapes that they have in contact, zero with the same shapes far apart, ±0.1 kcal/mol)**

hydrogen fluoride, F and hydrogen bromide, Br, H···Br

distance (Å): interaction energy (kcal/mol)
2.08: -0.6
2.28: -2.4
2.48: -2.7
2.68: -2.5
2.88: -2.2
3.18: -1.6
3.48: -1.2
3.98: -0.7
4.48: -0.4
5.48: -0.2
6.48: -0.1
8.48: 0.0

CC(C)CC#N and ethane, CC, C···C

3.36: -0.8
3.56: -1.9
3.76: -2.2
3.96: -2.1
4.16: -1.8
4.46: -1.3
4.76: -1.0
5.26: -0.5
5.76: -0.3
6.76: -0.1
7.76: -0.1
9.76: 0.0

benzonitrile, N#Cc1ccccc1 and methylphosphine, CP, C···P

3.26: -2.3
3.46: -3.6
3.66: -3.9
3.86: -3.7
4.06: -3.3
4.36: -2.7
4.66: -2.1
5.16: -1.3
5.66: -0.9
6.66: -0.4
7.66: -0.2
9.66: -0.1

NCCC(N)=S and acetamide, CC(N)=O, S···N

3.25: -7.8
3.45: -10.4
3.65: -11.0
3.85: -10.6
4.05: -9.7
4.35: -8.0
4.65: -6.4
5.15: -4.3
5.65: -3.0
6.65: -1.5
7.65: -0.9
9.65: -0.3

CC/C(C)=N/C and dimethyl sulfide, CSC, C···S

2.95: -2.6
3.15: -4.7
3.35: -5.2
3.55: -4.9
3.75: -4.3
4.05: -3.3
4.35: -2.5
4.85: -1.5
5.35: -0.9
6.35: -0.4
7.35: -0.2
9.35: -0.1

CC(O)(O)C=O and phenol, Oc1ccccc1, C···C

2.87: -3.8
3.07: -7.4
3.27: -8.2
3.47: -7.7
3.67: -6.8
3.97: -5.2
4.27: -3.8
4.77: -2.3
5.27: -1.4
6.27: -0.5
7.27: -0.2
9.27: -0.1